Computed isomers (isolated molecules, 298.15 K)

C8H15NO (±1.9 kJ/mol)

| isomer | enthalpy above the lowest of these (kJ/mol) |
| --- | --- |
| OCC[N@]1[C@H]2CCCC[C@H]21 | 0 |
| CO[C@H]1CCC=C1N(C)C | 21 |

C11H6BrN (±2 kJ/mol)

| isomer | enthalpy above the lowest of these (kJ/mol) |
| --- | --- |
| N#Cc1cccc2ccc(Br)cc12 | 0 |
| N#Cc1ccc2cccc(Br)c2c1 | 3 |
| C#Cc1ccc2ccc(Br)nc2c1 | 150 |
| C#Cc1ccc2ccc(Br)cc2n1 | 162 |

C7H12ClNO (±1.9 kJ/mol)

| isomer | enthalpy above the lowest of these (kJ/mol) |
| --- | --- |
| NC[C@H]1C[C@H](Cl)CCC1=O | 0 |
| NC[C@H]1CC[C@H](CCl)C1=O | 20 |
| CN(C)[C@H]1CC[C@@H](Cl)C1=O | 87 |

C10H12N2O (±1 kJ/mol)

| isomer | enthalpy above the lowest of these (kJ/mol) |
| --- | --- |
| NC(=O)[C@H]1CC[C@@H]1c1ccncc1 | 0 |
| NC(=O)[C@H]1CC[C@H]1c1ccncc1 | 2 |

C6H10N2O3 (±2 kJ/mol)

| isomer | enthalpy above the lowest of these (kJ/mol) |
| --- | --- |
| N#CC[C@H](O)[C@@H](O)CC(N)=O | 0 |
| CC(=O)N[C@H]1CC(=O)N(O)C1 | 110 |
| NC(=O)[C@H]1CCC[C@@H]1[N+](=O)[O-] | 220 |
| CC(=O)NC/C=C\C[N+](=O)[O-] | 314 |

C3H5NO5S (±1.9 kJ/mol)

| isomer | enthalpy above the lowest of these (kJ/mol) |
| --- | --- |
| C[S@](=O)N(C(=O)O)C(=O)O | 0 |
| CS(=O)(=O)N(C=O)C(=O)O | 37 |
| O=C(OCS)[C@H](O)[N+](=O)[O-] | 340 |
| O=C(OC[N+](=O)[O-])[C@H](O)S | 344 |
| CS(=O)(=O)[C@H]1O[C@@H]1[N+](=O)[O-] | 513 |
| CSCC(=O)OO[N+](=O)[O-] | 665 |

C7H8O5 (±2 kJ/mol)

| isomer | enthalpy above the lowest of these (kJ/mol) |
| --- | --- |
| O=C(O)C/C=C/C(=O)CC(=O)O | 0 |
| CC(=O)OCC(=O)C(=O)CC=O | 99 |
| C=C[C@H](O/C=C/C(=O)O)C(=O)O | 101 |
| C=CO[C@H](/C=C/C(=O)O)C(=O)O | 102 |
| COC(=O)CC(=O)C(=O)CC=O | 106 |
| O=C(O)CC(=O)C(=O)C[C@H]1CO1 | 154 |

C7H11NO (±1.7 kJ/mol)

| isomer | enthalpy above the lowest of these (kJ/mol) |
| --- | --- |
| CC(C)(C)c1cocn1 | 0 |
| Cc1cc(C(C)C)no1 | 82 |
| Cc1cc(C(C)C)on1 | 83 |
| N#CC1(CCO)CCC1 | 86 |
| C=C[C@H]1CC[C@@H]1/C=N/O | 266 |